Tautomeric equilibria, computed (gas phase, 298.15 K, ±2 kJ/mol)

tautomer A: tautomer B, ΔH (A to B) (kJ/mol), ΔG (A to B) (kJ/mol)
NC(=O)c1cccc(C(=O)CC2CC2)c1: N=C(O)c1cccc(C(=O)CC2CC2)c1, 49, 50
NC(=O)c1cccc(C(=O)CC2CC2)c1: NC(=O)c1cccc(C(O)=CC2CC2)c1, 36, 37
NC(=O)c1cccc(C(=O)CC2CC2)c1: N=C(O)c1cccc(C(O)=CC2CC2)c1, 85, 87
C=CC(OC(=O)CC(=C)C)C(F)F: C=CC(OC(O)=CC(=C)C)C(F)F, 98, 100
CC(=O)c1ccc2c(C(F)(F)F)c[nH]c2c1: CC(O)=c1ccc2c(c1)N=CC=2C(F)(F)F, 131, 129
CC(=O)c1ccc2c(C(F)(F)F)c[nH]c2c1: C=C(O)C1C=CC2=C(C(F)(F)F)C=NC2=C1, 201, 201
CC(=O)c1ccc2c(C(F)(F)F)c[nH]c2c1: C=C(O)c1ccc2c(c1)N=CC2C(F)(F)F, 102, 104
CC(=O)c1ccc2c(C(F)(F)F)c[nH]c2c1: CC(=O)C1C=CC2=C(C(F)(F)F)C=NC2=C1, 153, 151
CCC(N)C(=O)NCC=O: CCC(=N)C(O)NCC=O, 89, 92
CCC(N)C(=O)NCC=O: CCC(N)=C(O)NC=CO, 139, 136
CCC(N)C(=O)NCC=O: CCC(N)C(O)=NCC=O, 56, 59
CCC(N)C(=O)NCC=O: CC=C(N)C(O)NC=CO, 126, 129
COCNS(=O)(=O)CC(=O)OC: COCNS(=O)(=O)C=C(O)OC, 70, 72
CC(=O)ONC(=O)NCc1ccccc1: CC(=O)ONC(O)=NCc1ccccc1, 73, 75
CC(=O)ONC(=O)NCc1ccccc1: C=C(O)ON=C(O)NCc1ccccc1, 140, 141
CC(=O)ONC(=O)NCc1ccccc1: C=C(O)ONC(=O)NCc1ccccc1, 103, 105
CC(=O)ONC(=O)NCc1ccccc1: C=C(O)ONC(O)=NCc1ccccc1, 173, 179
NC(N)C(=O)NCO: NC(N)C(O)=NCO, 62, 64
NC(N)C(=O)NCO: NC(N)=C(O)NCO, 99, 99
NC(N)C(=O)NCO: N=C(N)C(O)NCO, 54, 54
C=CCC(=O)N(C)CNC(C)=O: C=CC=C(O)N(C)CNC(C)=O, 80, 82
C=CCC(=O)N(C)CNC(C)=O: C=CC=C(O)N(C)CN=C(C)O, 137, 141
C=CCC(=O)N(C)CNC(C)=O: C=CCC(=O)N(C)CN=C(C)O, 60, 63
C=CCC(=O)N(C)CNC(C)=O: C=CCC(=O)N(C)CNC(=C)O, 108, 113